# Conformers (calculated, isolated molecules, atoms numbered as in the SMILES, hydrogens last, from a machine-learned potential, ±0.1 kcal/mol)

## CO/C(CCC#N)=N\CB(O)O

| conformer | shape | relative energy (kcal/mol) |
| --- | --- | --- |
| 1 | C1-O2-C3-C4 8°; O2-C3-C4-C5 -178°; C3-C4-C5-C6 179°; C3-N8-C9-B10 -100°; N8-C9-B10-O11 174° | 0.00 |
| 2 | C1-O2-C3-C4 -4°; O2-C3-C4-C5 -104°; C3-C4-C5-C6 66°; C3-N8-C9-B10 -177°; N8-C9-B10-O11 -179°; hydrogen bond O12-H···N8 2.13 Å | 0.57 |
| 3 | C1-O2-C3-C4 -22°; O2-C3-C4-C5 -78°; C3-C4-C5-C6 175°; C3-N8-C9-B10 -172°; N8-C9-B10-O11 179°; hydrogen bond O12-H···N8 2.15 Å | 0.96 |

## CO/C(CCC#N)=N/CC(C)=O

| conformer | shape | relative energy (kcal/mol) |
| --- | --- | --- |
| 1 | C1-O2-C3-C4 178°; O2-C3-C4-C5 -53°; C3-C4-C5-C6 -54°; C3-N8-C9-C10 -77°; N8-C9-C10-C11 -58° | 0.00 |
| 2 | C1-O2-C3-C4 179°; O2-C3-C4-C5 -61°; C3-C4-C5-C6 77°; C3-N8-C9-C10 -73°; N8-C9-C10-C11 -158° | 0.32 |
| 3 | C1-O2-C3-C4 -178°; O2-C3-C4-C5 71°; C3-C4-C5-C6 64°; C3-N8-C9-C10 -87°; N8-C9-C10-C11 -73° | 0.32 |
| 4 | C1-O2-C3-C4 -177°; O2-C3-C4-C5 70°; C3-C4-C5-C6 62°; C3-N8-C9-C10 172°; N8-C9-C10-C11 -32° | 0.34 |

## CO/C(CCC#N)=N/CC1CC1

| conformer | shape | relative energy (kcal/mol) |
| --- | --- | --- |
| 1 | C1-O2-C3-C4 177°; O2-C3-C4-C5 -69°; C3-C4-C5-C6 -66°; C3-N8-C9-C10 -151°; N8-C9-C10-C11 85° | 0.00 |
| 2 | C1-O2-C3-C4 179°; O2-C3-C4-C5 -52°; C3-C4-C5-C6 -63°; C3-N8-C9-C10 -90°; N8-C9-C10-C11 -79° | 0.35 |
| 3 | C1-O2-C3-C4 177°; O2-C3-C4-C5 -68°; C3-C4-C5-C6 -64°; C3-N8-C9-C10 -178°; N8-C9-C10-C11 -35° | 0.46 |
| 4 | C1-O2-C3-C4 178°; O2-C3-C4-C5 -81°; C3-C4-C5-C6 -178°; C3-N8-C9-C10 -172°; N8-C9-C10-C11 -35° | 0.77 |
| 5 | C1-O2-C3-C4 180°; O2-C3-C4-C5 -4°; C3-C4-C5-C6 -179°; C3-N8-C9-C10 -119°; N8-C9-C10-C11 87° | 1.11 |